## Bond dissociation enthalpies (calculated, isolated molecules, 298.15 K, ±2 kJ/mol)

### CC(=O)Cn1ccc(=O)cc1

| bond | radicals formed | bond dissociation enthalpy (kJ/mol) |
| --- | --- | --- |
| C-H | CC(=O)Cn1c[c]c(=O)cc1 + [H] | 484.6 |
| C-H | CC(=O)Cn1[c]cc(=O)cc1 + [H] | 466.3 |
| C-H | [CH2]C(=O)Cn1ccc(=O)cc1 + [H] | 399.2 |
| C-C | [CH3] + O=[C]Cn1ccc(=O)cc1 | 359.7 |
| C-H | CC(=O)[CH]n1ccc(=O)cc1 + [H] | 348.6 |
| C-C | C[C]=O + [CH2]n1ccc(=O)cc1 | 310.8 |
| C-N | [CH2]C(C)=O + O=C1C=C[N]C=C1 | 285.0 |

### CC(=O)Nn1ccc(=O)cc1

| bond | radicals formed | bond dissociation enthalpy (kJ/mol) |
| --- | --- | --- |
| C-H | CC(=O)Nn1c[c]c(=O)cc1 + [H] | 484.7 |
| C-H | CC(=O)Nn1[c]cc(=O)cc1 + [H] | 471.5 |
| C-H | [CH2]C(=O)Nn1ccc(=O)cc1 + [H] | 411.1 |
| C-C | [CH3] + O=[C]Nn1ccc(=O)cc1 | 378.1 |
| N-H | CC(=O)[N]n1ccc(=O)cc1 + [H] | 363.9 |
| C-N | C[C]=O + [NH]n1ccc(=O)cc1 | 309.8 |
| N-N | CC([NH])=O + O=C1C=C[N]C=C1 | 253.0 |

### CC(=O)n1ccc(=O)cc1

| bond | radicals formed | bond dissociation enthalpy (kJ/mol) |
| --- | --- | --- |
| C-H | CC(=O)n1c[c]c(=O)cc1 + [H] | 484.5 |
| C-H | CC(=O)n1[c]cc(=O)cc1 + [H] | 461.5 |
| C-H | [CH2]C(=O)n1ccc(=O)cc1 + [H] | 413.5 |
| C-C | [CH3] + O=[C]n1ccc(=O)cc1 | 375.6 |
| C-N | C[C]=O + O=C1C=C[N]C=C1 | 330.4 |